# Bonds broken and formed, computed (isolated molecules, 298.15 K, bond dissociation enthalpies in kJ/mol, ±2 kJ/mol)

COC(=O)CC(OC)(OC)C(=O)O + hydrogen ([H][H]) -> COC(C)(OC)C(=O)O + methyl formate (COC=O): ΔH -19.2 kJ/mol
  broken: C-C in COC(=O)CC(OC)(OC)C(=O)O 394.7, H-H in hydrogen ([H][H]) 435.4
  formed: C-H in COC(C)(OC)C(=O)O 433.4, C-H in methyl formate (COC=O) 415.9